## Calculated bond dissociation enthalpies of C#Cc1ccc(C(F)(F)F)nn1 (isolated molecules, 298.15 K, machine-learned potential, ±0.5 kcal/mol)

bond	radicals formed	bond dissociation enthalpy (kcal/mol)
C-C	C#Cc1cc[c]nn1 + F[C](F)F	104.1
C-H	C#Cc1[c]cc(C(F)(F)F)nn1 + hydrogen atom, [H]	113.0
C-H	C#Cc1c[c]c(C(F)(F)F)nn1 + hydrogen atom, [H]	113.0
C-F	C#Cc1ccc([C](F)F)nn1 + fluorine atom, [F]	117.4
C-H	[C]#Cc1ccc(C(F)(F)F)nn1 + hydrogen atom, [H]	134.2
C-C	[C]#C + FC(F)(F)c1cc[c]nn1	134.7